Conformers (computed, gas phase, atoms numbered as in the SMILES, hydrogens last, machine-learned potential, ±0.004 eV):

CCc1cc(C(=O)c2ncc(B(O)O)n2B(O)O)c(C)cc1CN

conformer: shape, relative energy (eV)
1: C1-C2-C3-C4 -87°; C4-C5-C6-O7 -156°; C5-C6-C8-N9 6°; C10-C11-B12-O13 3°; C11-B12-O13-H32 -179°, 0.000
2: C1-C2-C3-C4 3°; C4-C5-C6-O7 30°; C5-C6-C8-N9 51°; C10-C11-B12-O13 163°; C11-B12-O13-H32 179°; hydrogen bond O18-H···O13 1.77 Å, 0.004
3: C1-C2-C3-C4 10°; C4-C5-C6-O7 159°; C5-C6-C8-N9 118°; C10-C11-B12-O13 146°; C11-B12-O13-H32 180°, 0.126

COc1cc(CSc2ccccc2)ccc1CCO

1: C1-O2-C3-C4 -2°; C4-C5-C6-S7 -70°; C5-C6-S7-C8 -49°; C6-S7-C8-C9 -80°; C15-C16-C17-C18 -96°, 0.000
2: C1-O2-C3-C4 2°; C4-C5-C6-S7 70°; C5-C6-S7-C8 46°; C6-S7-C8-C9 78°; C15-C16-C17-C18 95°, 0.000
3: C1-O2-C3-C4 -3°; C4-C5-C6-S7 99°; C5-C6-S7-C8 -48°; C6-S7-C8-C9 94°; C15-C16-C17-C18 99°, 0.003
4: C1-O2-C3-C4 2°; C4-C5-C6-S7 -93°; C5-C6-S7-C8 60°; C6-S7-C8-C9 -99°; C15-C16-C17-C18 99°, 0.025